Computed bonds broken and formed (isolated molecules, 298.15 K, bond dissociation enthalpies in kcal/mol, from a machine-learned potential, ±0.5 kcal/mol)

NCc1ccnc(Cl)c1 + hydrogen bromide, Br → NCc1ccnc(Br)c1 + hydrogen chloride, Cl; broken C-Cl in NCc1ccnc(Cl)c1 93.1, Br-H in hydrogen bromide, Br 87.2; formed C-Br in NCc1ccnc(Br)c1 77.8, Cl-H in hydrogen chloride, Cl 103.0; ΔH 180.3 - 180.8 = -0.5 kcal/mol